Calculated conformers of CC(=O)Nc1ccc2nc(C(C)(C)C)[nH]c2c1 (isolated molecules, atoms numbered as in the SMILES, hydrogens last, ±0.4 kJ/mol)

conformer  shape                                                     energy above the lowest (kJ/mol)
1          C1-C2-N4-C5 177°; C2-N4-C5-C6 -178°; N9-C10-C11-C12 107°  0.00
2          C1-C2-N4-C5 178°; C2-N4-C5-C6 2°; N9-C10-C11-C12 -178°    8.72
3          C1-C2-N4-C5 -1°; C2-N4-C5-C6 -124°; N9-C10-C11-C12 39°    12.44
4          C1-C2-N4-C5 0°; C2-N4-C5-C6 60°; N9-C10-C11-C12 -23°      12.94